**Heats of reaction, computed (gas phase, 298.15 K, machine-learned potential, ±3 kJ/mol)**

{"reaction": "CNC(=O)C1CCCC1C + water, O -> CC1CCCC1C(=O)O + methylamine, CN", "type": "reverse of the condensation of the acid with methylamine", "heat_of_reaction_kj_per_mol": 28, "delta_g_kj_per_mol": 28}
{"reaction": "O=C(O)C1CCCC1CCl + hydrogen chloride, Cl -> CC1CCCC1C(=O)O + chlorine, ClCl", "type": "reverse of the chlorination of a saturated carbon", "heat_of_reaction_kj_per_mol": 122, "delta_g_kj_per_mol": 119}
{"reaction": "CC1CC(Cl)CC1C(=O)O + hydrogen chloride, Cl -> CC1CCCC1C(=O)O + chlorine, ClCl", "type": "reverse of the chlorination of a saturated carbon", "heat_of_reaction_kj_per_mol": 131, "delta_g_kj_per_mol": 128}
{"reaction": "methylcyclopentane, CC1CCCC1 + carbon dioxide, O=C=O -> CC1CCCC1C(=O)O", "type": "reverse of the loss of carbon dioxide", "heat_of_reaction_kj_per_mol": 19, "delta_g_kj_per_mol": 66}
{"reaction": "COC(=O)C1CCCC1C + water, O -> CC1CCCC1C(=O)O + methanol, CO", "type": "reverse of the esterification with methanol", "heat_of_reaction_kj_per_mol": 20, "delta_g_kj_per_mol": 15}
{"reaction": "CC1CCCC1C + formic acid, O=CO -> CC1CCCC1C(=O)O + methane, C", "type": "reverse of the exchange of groups with methane", "heat_of_reaction_kj_per_mol": -41, "delta_g_kj_per_mol": -32}
{"reaction": "CC(Cl)OC(=O)CBr + hydrogen chloride, Cl -> CCOC(=O)CBr + chlorine, ClCl", "type": "reverse of the chlorination of a saturated carbon", "heat_of_reaction_kj_per_mol": 125, "delta_g_kj_per_mol": 121}
{"reaction": "ethanol, CCO + O=C(O)CBr -> CCOC(=O)CBr + water, O", "type": "reverse of the hydrolysis of the C(=O)-O bond", "heat_of_reaction_kj_per_mol": -24, "delta_g_kj_per_mol": -18}
{"reaction": "O=C(CBr)OCCCl + hydrogen chloride, Cl -> CCOC(=O)CBr + chlorine, ClCl", "type": "reverse of the chlorination of a saturated carbon", "heat_of_reaction_kj_per_mol": 112, "delta_g_kj_per_mol": 109}
{"reaction": "bromomethane, CBr + ethyl acetate, CCOC(C)=O -> CCOC(=O)CBr + methane, C", "type": "reverse of the exchange of groups with methane", "heat_of_reaction_kj_per_mol": 4, "delta_g_kj_per_mol": 12}
{"reaction": "CCOC(=O)CN + hydrogen bromide, Br -> CCOC(=O)CBr + ammonia, N", "type": "reverse of the exchange of bromine for amino", "heat_of_reaction_kj_per_mol": -3, "delta_g_kj_per_mol": -3}
{"reaction": "CCOC(=O)CCl + hydrogen bromide, Br -> CCOC(=O)CBr + hydrogen chloride, Cl", "type": "reverse of the exchange of bromine for chlorine", "heat_of_reaction_kj_per_mol": -11, "delta_g_kj_per_mol": -10}
{"reaction": "CC(=O)ONCC(F)F -> CC(=O)ON=CC(F)F + hydrogen, [H][H]", "type": "reverse of the hydrogenation of the C=N bond", "heat_of_reaction_kj_per_mol": 95, "delta_g_kj_per_mol": 57}
{"reaction": "CC(=O)ON=CC(F)(F)Cl + hydrogen chloride, Cl -> CC(=O)ON=CC(F)F + chlorine, ClCl", "type": "reverse of the chlorination of a saturated carbon", "heat_of_reaction_kj_per_mol": 110, "delta_g_kj_per_mol": 103}
{"reaction": "C=NOC(C)=O + CC(F)F -> CC(=O)ON=CC(F)F + methane, C", "type": "reverse of the exchange of groups with methane", "heat_of_reaction_kj_per_mol": 0, "delta_g_kj_per_mol": 5}
{"reaction": "O=C(CCl)ON=CC(F)F + hydrogen chloride, Cl -> CC(=O)ON=CC(F)F + chlorine, ClCl", "type": "reverse of the chlorination of a saturated carbon", "heat_of_reaction_kj_per_mol": 92, "delta_g_kj_per_mol": 88}
{"reaction": "CC(C)(C)C#Cc1nonc1[N+](=O)[O-] + water, O -> CC(C)(C)C#Cc1cnon1 + nitric acid, O[N+](=O)[O-]", "type": "reverse of the nitration of the aromatic ring with nitric acid", "heat_of_reaction_kj_per_mol": 71, "delta_g_kj_per_mol": 64}
{"reaction": "CC(C)(C)C#Cc1nonc1Cl + hydrogen chloride, Cl -> CC(C)(C)C#Cc1cnon1 + chlorine, ClCl", "type": "reverse of the chlorination of the aromatic ring", "heat_of_reaction_kj_per_mol": 103, "delta_g_kj_per_mol": 100}
{"reaction": "CC(C)(C#Cc1cnon1)CCl + hydrogen chloride, Cl -> CC(C)(C)C#Cc1cnon1 + chlorine, ClCl", "type": "reverse of the chlorination of a saturated carbon", "heat_of_reaction_kj_per_mol": 115, "delta_g_kj_per_mol": 112}
{"reaction": "CC(C)(C)C=Cc1cnon1 -> CC(C)(C)C#Cc1cnon1 + hydrogen, [H][H]", "type": "reverse of the hydrogenation of the C#C bond to C=C", "heat_of_reaction_kj_per_mol": 179, "delta_g_kj_per_mol": 138}
{"reaction": "CC#Cc1cnon1 + isobutane, CC(C)C -> CC(C)(C)C#Cc1cnon1 + methane, C", "type": "reverse of the exchange of groups with methane", "heat_of_reaction_kj_per_mol": -18, "delta_g_kj_per_mol": -9}
{"reaction": "CC(=O)N(C)C(Cl)C(C)(C)C + hydrogen chloride, Cl -> CC(=O)N(C)CC(C)(C)C + chlorine, ClCl", "type": "reverse of the chlorination of a saturated carbon", "heat_of_reaction_kj_per_mol": 127, "delta_g_kj_per_mol": 123}
{"reaction": "acetic acid, CC(=O)O + CNCC(C)(C)C -> CC(=O)N(C)CC(C)(C)C + water, O", "type": "reverse of the hydrolysis of the C(=O)-N bond", "heat_of_reaction_kj_per_mol": -23, "delta_g_kj_per_mol": -13}
{"reaction": "CN(CC(C)(C)C)C(=O)CCl + hydrogen chloride, Cl -> CC(=O)N(C)CC(C)(C)C + chlorine, ClCl", "type": "reverse of the chlorination of a saturated carbon", "heat_of_reaction_kj_per_mol": 104, "delta_g_kj_per_mol": 101}
{"reaction": "ethane, CC + CC(=O)N(C)CC(C)C -> CC(=O)N(C)CC(C)(C)C + methane, C", "type": "reverse of the exchange of groups with methane", "heat_of_reaction_kj_per_mol": -18, "delta_g_kj_per_mol": -11}
{"reaction": "COc1ccc(C(C)N=O)cc1[N+](=O)[O-] + water, O -> COc1ccc(C(C)N=O)cc1 + nitric acid, O[N+](=O)[O-]", "type": "reverse of the nitration of the aromatic ring with nitric acid", "heat_of_reaction_kj_per_mol": 102, "delta_g_kj_per_mol": 96}
{"reaction": "CCN=O + COc1ccc(C)cc1 -> COc1ccc(C(C)N=O)cc1 + methane, C", "type": "reverse of the exchange of groups with methane", "heat_of_reaction_kj_per_mol": -18, "delta_g_kj_per_mol": -7}
{"reaction": "CC(N=O)c1ccc(OCCl)cc1 + hydrogen chloride, Cl -> COc1ccc(C(C)N=O)cc1 + chlorine, ClCl", "type": "reverse of the chlorination of a saturated carbon", "heat_of_reaction_kj_per_mol": 125, "delta_g_kj_per_mol": 122}
{"reaction": "COc1ccc(C(C)N=O)c([N+](=O)[O-])c1 + water, O -> COc1ccc(C(C)N=O)cc1 + nitric acid, O[N+](=O)[O-]", "type": "reverse of the nitration of the aromatic ring with nitric acid", "heat_of_reaction_kj_per_mol": 115, "delta_g_kj_per_mol": 107}
{"reaction": "COc1ccc(C(C)N=O)cc1Cl + hydrogen chloride, Cl -> COc1ccc(C(C)N=O)cc1 + chlorine, ClCl", "type": "reverse of the chlorination of the aromatic ring", "heat_of_reaction_kj_per_mol": 115, "delta_g_kj_per_mol": 112}
{"reaction": "COc1ccc(C(C)N=O)c(Cl)c1 + hydrogen chloride, Cl -> COc1ccc(C(C)N=O)cc1 + chlorine, ClCl", "type": "reverse of the chlorination of the aromatic ring", "heat_of_reaction_kj_per_mol": 121, "delta_g_kj_per_mol": 118}
{"reaction": "COc1ccc(C(C)(Cl)N=O)cc1 + hydrogen chloride, Cl -> COc1ccc(C(C)N=O)cc1 + chlorine, ClCl", "type": "reverse of the chlorination of a saturated carbon", "heat_of_reaction_kj_per_mol": 122, "delta_g_kj_per_mol": 116}